# Computed isomers (gas phase, 298.15 K)

## C7H11NO2 (±0.2 kcal/mol)

isomer,relative enthalpy (kcal/mol)
C=C(C)[C@H](O)/C=C/C(N)=O,0.0
C=C(C)[C@H](O)/C=C\C(N)=O,0.5

## C17H30N2O2S2 (±0.3 kcal/mol)

isomer,relative enthalpy (kcal/mol)
CO[C@H]1C[C@H]2CCO[C@H]2C[C@H](/C=N/[C@H]2C[C@@H](C(C)(C)SC)S2)N1,0.0
CO[C@H]1C[C@H]2CCO[C@@H]2C[C@H](/C=N\[C@@H]2C[C@@H](C(C)(C)SC)S2)N1,6.9
CO[C@H]1C[C@@H]2CCO[C@H]2C[C@@H](/C=N\[C@H]2C[C@@H](C(C)(C)SC)S2)N1,7.0
CO[C@H]1C[C@@H]2CCO[C@H]2C[C@@H](/C=N\[C@H]2C[C@H](C(C)(C)SC)S2)N1,8.1

## C11H18N2O2 (±0.2 kcal/mol)

isomer,relative enthalpy (kcal/mol)
CC(=O)N[C@]12CCC[C@H]1N[C@H](C(C)=O)C2,0.0
CC(=O)N[C@]12CCC[C@H]1N[C@@H](C(C)=O)C2,1.3
CC(=O)N[C@]12CCC[C@@H]1N[C@@H](C(C)=O)C2,9.7
CC(=O)N[C@]12CCC[C@@H]1N[C@H](C(C)=O)C2,10.8

## C18H24F2O4 (±0.3 kcal/mol)

isomer,relative enthalpy (kcal/mol)
O=C(O)[C@]12CCO[C@@]1(C(F)(F)C#CC1CCCCCCC1)COC2,0.0
O=C(O)[C@]12CCO[C@]1(C(F)(F)C#CC1CCCCCCC1)COC2,27.8

## C14H23N3 (±0.3 kcal/mol)

isomer,relative enthalpy (kcal/mol)
C#CC(C)(C)[C@H]1[C@@H](NN)CCCC[C@]1(C)C#N,0.0
C#CC(C)(C)[C@H]1[C@H](NN)CCCC[C@@]1(C)C#N,3.5
C#CC(C)(C)[C@H]1[C@@H](NN)CCCC[C@@]1(C)C#N,4.3
C#CC(C)(C)[C@H]1[C@H](NN)CCCC[C@]1(C)C#N,5.1

## C5H7F2NO2 (±0.2 kcal/mol)

isomer,relative enthalpy (kcal/mol)
CC(=O)O[C@H]1C[N@]1C(F)F,0.0
CC(=O)O[C@H]1C[N@@]1C(F)F,4.9

## C10H16FN5O5S (±0.3 kcal/mol)

isomer,relative enthalpy (kcal/mol)
CS[C@]1(C)CC[C@H](O)OCN1[C@@H](Oc1n[nH]nc1F)[N+](=O)[O-],0.0
CS[C@]1(C)CC[C@@H](O)OCN1[C@@H](Oc1n[nH]nc1F)[N+](=O)[O-],0.2
CS[C@]1(C)CC[C@H](O)OCN1[C@H](Oc1n[nH]nc1F)[N+](=O)[O-],0.3
CS[C@]1(C)CC[C@@H](O)OCN1[C@H](Oc1n[nH]nc1F)[N+](=O)[O-],2.0

## C8H6N4O2 (±0.6 kcal/mol)

isomer,relative enthalpy (kcal/mol)
O=Cc1cncc(Nc2ncno2)c1,0.0
O=C(Nc1nnno1)c1ccccc1,5.8
O=C(Cc1cccnc1)c1nnno1,25.8
O=C(/C=N/O)c1cccc2n[nH]nc12,28.3
O=[N+]([O-])c1ccc(-n2ccnn2)cc1,53.2
[N-]=[N+]=N/C=C\c1ccc([N+](=O)[O-])cc1,76.4